# Proton affinities, computed (gas phase, 298.15 K, from a machine-learned potential, ±0.5 kcal/mol)

## CC(C)c1ccc(C=O)nc1

ion formed	atom	proton affinity (kcal/mol)
CC(C)c1ccc(C=O)[nH+]c1	N	222.4
CC(C)c1ccc(C=[OH+])nc1	O	205.6

## CC(C)c1ccc(CN)nc1

ion formed	atom	proton affinity (kcal/mol)
CC(C)c1ccc(CN)[nH+]c1	N	237.9
CC(C)c1ccc(C[NH3+])nc1	N	230.2

## CC(C)c1ccc(CO)cn1

ion formed	atom	proton affinity (kcal/mol)
CC(C)c1ccc(CO)c[nH+]1	N	231.8
CC(C)c1ccc(C[OH2+])cn1	O	189.2

## CC(C)c1ccc(CO)nc1

ion formed	atom	proton affinity (kcal/mol)
CC(C)c1ccc(CO)[nH+]c1	N	231.6

## CC(C)c1ccc(Cc2ccccc2)cn1

ion formed	atom	proton affinity (kcal/mol)
CC(C)c1ccc(Cc2ccccc2)c[nH+]1	N	233.1

## CC(C)c1ccc(Cl)nc1

ion formed	atom	proton affinity (kcal/mol)
CC(C)c1ccc(Cl)[nH+]c1	N	220.4

## CC(C)c1ccc(F)cn1

ion formed	atom	proton affinity (kcal/mol)
CC(C)c1ccc(F)c[nH+]1	N	221.8

## CC(C)c1ccc(F)nc1

ion formed	atom	proton affinity (kcal/mol)
CC(C)c1ccc(F)[nH+]c1	N	216.4

## CC(C)c1ccc(N(C)C)nc1

ion formed	atom	proton affinity (kcal/mol)
CC(C)c1ccc(N(C)C)[nH+]c1	N	236.4
CC(C)c1ccc([NH+](C)C)nc1	N	226.4

## CC(C)c1ccc(S(C)(=O)=O)cn1

ion formed	atom	proton affinity (kcal/mol)
CC(C)c1ccc(S(C)(=O)=O)c[nH+]1	N	220.2
CC(C)c1ccc(S(C)(=O)=[OH+])cn1	O	195.6

## CC(C)c1ccc(S)cn1

ion formed	atom	proton affinity (kcal/mol)
CC(C)c1ccc(S)c[nH+]1	N	226.4
CC(C)c1ccc([SH2+])cn1	S	186.4

## CC(C)c1ccc(S)nc1

ion formed	atom	proton affinity (kcal/mol)
CC(C)c1ccc(S)[nH+]c1	N	224.3
CC(C)c1ccc([SH2+])nc1	S	190.6